Conformers of C=C[C@@H]1CC[C@](NC)(C(=O)c2ccc(C#N)cc2)[C@@H](C#CO)O1, computed (gas phase, atoms numbered as in the SMILES, hydrogens last, ±0.4 kJ/mol)

conformer	shape	ΔE (kJ/mol)
1	C1-C2-C3-C4 119°; C5-C6-N7-C8 175°; C5-C6-C9-O10 -135°; C6-C9-C11-C12 35°; C2 on C3 equatorial; N7 on C6 equatorial; C9 on C6 axial; C20 on C19 axial	0.0
2	C1-C2-C3-C4 -12°; C5-C6-N7-C8 -58°; C5-C6-C9-O10 12°; C6-C9-C11-C12 -33°; C2 on C3 equatorial; N7 on C6 equatorial; C9 on C6 axial; C20 on C19 axial	1.8
3	C1-C2-C3-C4 118°; C5-C6-N7-C8 168°; C5-C6-C9-O10 -139°; C6-C9-C11-C12 -66°; C2 on C3 equatorial; N7 on C6 equatorial; C9 on C6 axial; C20 on C19 axial	17.6
4	C1-C2-C3-C4 117°; C5-C6-N7-C8 -177°; C5-C6-C9-O10 56°; C6-C9-C11-C12 125°; C2 on C3 equatorial; N7 on C6 equatorial; C9 on C6 axial; C20 on C19 axial	18.8
5	C1-C2-C3-C4 121°; C5-C6-N7-C8 56°; C5-C6-C9-O10 23°; C6-C9-C11-C12 141°; C2 on C3 equatorial; N7 on C6 equatorial; C9 on C6 axial; C20 on C19 axial	20.9